Reaction enthalpies from bond strengths, calculated (isolated molecules, 298.15 K, bond dissociation enthalpies in kJ/mol, ±2 kJ/mol):

C=CC(CF)SC#N + [H][H] -> C=C + N#CSCCF; broken C-C in C=CC(CF)SC#N 404.0, H-H in [H][H] 435.4; formed C-H in C=C 462.1, C-H in N#CSCCF 404.4; ΔH 839.4 - 866.5 = -27.1 kJ/mol

C=CC(SC#N)C(=O)O + [H][H] -> C=CCSC#N + O=CO; broken C-C in C=CC(SC#N)C(=O)O 305.0, H-H in [H][H] 435.4; formed C-H in C=CCSC#N 355.8, C-H in O=CO 411.6; ΔH 740.4 - 767.4 = -27.0 kJ/mol